# Computed tautomeric equilibria (gas phase, 298.15 K, machine-learned potential, ±3 kJ/mol)

tautomer A: tautomer B, ΔH (A to B) (kJ/mol), ΔG (A to B) (kJ/mol)
CC(=O)Oc1ccc2c(C#N)c[nH]c2c1: C=C(O)Oc1ccc2c(C#N)c[nH]c2c1, 102, 104
CC(=O)Oc1ccc2c(C(=O)O)c[nH]c2c1: CC(=O)Oc1ccc2c(c1)N=CC2C(=O)O, 71, 70
CC(=O)Oc1ccc2c(C(=O)O)c[nH]c2c1: C=C(O)Oc1ccc2c(C(=O)O)c[nH]c2c1, 102, 103
CC(=O)Oc1ccc2c(C(=O)O)c[nH]c2c1: CC(=O)Oc1ccc2c(c1)N=CC2=C(O)O, 121, 120
CC(=O)Oc1ccc2c(C(=O)O)c[nH]c2c1: C=C(O)Oc1ccc2c(c1)N=CC2C(=O)O, 173, 174
CC(=O)Oc1ccc2c(C(C)(C)C)c[nH]c2c1: C=C(O)Oc1ccc2c(C(C)(C)C)c[nH]c2c1, 100, 103
CC(=O)Oc1ccc2c(C(C)C)c[nH]c2c1: C=C(O)Oc1ccc2c(C(C)C)c[nH]c2c1, 98, 100
CC(=O)Oc1ccc2c(C(F)(F)F)c[nH]c2c1: C=C(O)Oc1ccc2c(C(F)(F)F)c[nH]c2c1, 102, 104
CC(=O)Oc1ccc2c(C(N)=O)c[nH]c2c1: C=C(O)Oc1ccc2c(c1)N=CC2C(=N)O, 204, 206
CC(=O)Oc1ccc2c(C(N)=O)c[nH]c2c1: CC(=O)Oc1ccc2c(C(=N)O)c[nH]c2c1, 46, 46
CC(=O)Oc1ccc2c(C(N)=O)c[nH]c2c1: CC(=O)Oc1ccc2c(c1)N=CC2C(N)=O, 50, 49
CC(=O)Oc1ccc2c(C(N)=O)c[nH]c2c1: CC(=O)Oc1ccc2c(c1)N=CC2=C(N)O, 92, 91
CC(=O)Oc1ccc2c(C)c[nH]c2c1: C=C(O)Oc1ccc2c(C)c[nH]c2c1, 100, 102
CC(=O)Oc1ccc2c(C3CC3)c[nH]c2c1: C=C(O)Oc1ccc2c(C3CC3)c[nH]c2c1, 100, 102
CC(=O)Oc1ccc2c(CN)c[nH]c2c1: C=C(O)Oc1ccc2c(CN)c[nH]c2c1, 100, 103
CC(=O)Oc1ccc2c(CO)c[nH]c2c1: C=C(O)Oc1ccc2c(CO)c[nH]c2c1, 101, 103
CC(=O)Oc1ccc2c(F)c[nH]c2c1: C=C(O)Oc1ccc2c(F)c[nH]c2c1, 101, 103
CC(=O)Oc1ccc2c(N(C)C)c[nH]c2c1: C=C(O)Oc1ccc2c(N(C)C)c[nH]c2c1, 100, 102